Enthalpies of isomers, calculated (isolated molecules, 298.15 K)

C9H10O2 (±0.9 kJ/mol):

| isomer | ΔH relative to the lowest isomer listed (kJ/mol) |
| --- | --- |
| C#C[C@@H]1C[C@@H](C2CC2)OC1=O | 0 |
| C#C[C@@H]1C[C@H](C2CC2)OC1=O | 0 |

C12H15NO (±1 kJ/mol):

| isomer | ΔH relative to the lowest isomer listed (kJ/mol) |
| --- | --- |
| OCC/C(=C\c1ccncc1)C1CC1 | 0 |
| OCC/C(=C/c1ccncc1)C1CC1 | 0 |

C9H13NO (±0.9 kJ/mol):

| isomer | ΔH relative to the lowest isomer listed (kJ/mol) |
| --- | --- |
| C=CC(C=C)N/C=C\[C@@H]1CO1 | 0 |
| C=CC(C=C)N/C=C/[C@@H]1CO1 | 7 |

C7H12O2 (±0.8 kJ/mol):

| isomer | ΔH relative to the lowest isomer listed (kJ/mol) |
| --- | --- |
| CO[C@@H]1CC[C@H](C=O)C1 | 0 |
| CO[C@@H]1CC[C@@H](C=O)C1 | 3 |

C10H13NO5 (±1.1 kJ/mol):

| isomer | ΔH relative to the lowest isomer listed (kJ/mol) |
| --- | --- |
| COc1ccc(C[C@@H](O)[C@H](O)[N+](=O)[O-])cc1 | 0 |
| COc1ccc(C[C@@H](O)[C@@H](O)[N+](=O)[O-])cc1 | 0 |

C5H6Cl2O (±0.8 kJ/mol):

| isomer | ΔH relative to the lowest isomer listed (kJ/mol) |
| --- | --- |
| O=C(/C=C/CCl)CCl | 0 |
| O=C(/C=C\CCl)CCl | 5 |

C15H18 (±1 kJ/mol):

| isomer | ΔH relative to the lowest isomer listed (kJ/mol) |
| --- | --- |
| CC[C@H]1C=C[C@@H](c2ccc(C)cc2)C=C1 | 0 |
| CC[C@H]1C=C[C@H](c2ccc(C)cc2)C=C1 | 1 |

C3H8NO4P (±1.7 kJ/mol):

| isomer | ΔH relative to the lowest isomer listed (kJ/mol) |
| --- | --- |
| CNC(=O)CP(=O)(O)O | 0 |
| CC(=O)NCP(=O)(O)O | 1 |